# Computed geometry (isolated molecules, Å, at the energy minimum)

14
C5H7FS
H -1.276 -1.204 1.921
C -1.229 0.787 0.929
H 2.215 1.301 -1.970
H -1.435 1.314 1.847
C 0.109 0.107 0.796
C -1.139 -0.712 0.971
H 0.758 0.181 1.658
C 0.852 -0.896 -1.321
H -1.515 -1.253 0.117
S 1.591 1.692 -0.854
H 0.400 -1.852 -1.116
H -1.638 1.233 0.035
F 1.491 -0.851 -2.506
C 0.816 0.154 -0.506

Structure: F/C=C(\S)C1CC1

34
C12H14N6OS
C -0.883 2.193 2.497
O -3.652 2.556 1.853
C -1.620 1.352 1.668
N -1.071 0.214 -2.284
C 0.360 1.788 2.971
H 3.021 -1.106 0.759
C -2.596 0.872 -1.093
C 0.874 0.546 2.618
N -1.322 1.128 -1.356
H -0.092 -0.030 -2.542
H -1.684 -0.586 0.716
H 3.440 -2.447 -1.180
C 2.404 -2.474 -0.837
H 0.945 0.418 -0.428
H -1.293 3.158 2.758
C -1.121 0.093 1.342
C 0.135 -0.302 1.791
C 1.463 -2.137 -1.989
N 1.557 -0.673 -2.142
H 1.714 -2.632 -2.924
H 2.353 -0.467 -2.730
H 2.648 0.575 -0.824
C -2.935 1.859 1.166
H 1.843 0.230 2.978
N -3.334 1.509 -0.109
N -3.100 -0.129 -1.844
C 2.155 -1.318 0.137
C 1.817 -0.128 -0.783
N -2.102 -0.540 -2.594
H -4.291 1.737 -0.322
H 2.214 -3.451 -0.393
H 0.437 -2.398 -1.724
S 0.784 -1.852 1.233
H 0.931 2.443 3.613

Structure: O=C(Nc1nn[nH]n1)c1cccc(S[C@H]2CCNC2)c1

26
C10H14O2
H -2.003 -3.147 -0.242
C 0.324 0.650 0.744
C 1.031 -0.467 0.545
H 1.284 -2.587 0.502
C -0.257 -2.131 -0.865
C -2.034 0.682 -0.290
H -1.510 1.263 1.748
H 0.795 2.517 1.756
H -0.609 -4.204 -0.425
O -0.139 -1.423 -1.841
C -1.132 -3.355 -0.864
C 0.475 -1.855 0.438
H 0.746 3.938 -0.270
H 2.923 2.983 0.588
C 2.229 2.315 0.102
O -1.945 -0.446 0.589
H -1.451 -3.590 -1.875
C 0.951 1.998 0.817
H 2.684 1.533 -0.486
H 2.101 -0.358 0.428
H -1.586 0.519 -1.262
H 0.533 2.452 -1.311
C 0.934 2.884 -0.406
C -1.155 0.708 0.885
H -2.981 1.203 -0.259
H -0.210 -2.081 1.255

Structure: CC(=O)C/C=C(/C1CC1)[C@H]1CO1

26
C10H14O2
C 1.600 -0.050 0.682
H 1.820 2.130 0.331
H -1.820 -0.341 1.151
H -0.873 -2.535 -3.001
H 3.403 1.249 0.524
H 1.092 0.507 -1.399
H 2.199 -0.810 1.170
O -1.528 0.331 -1.889
H -1.428 -2.372 -0.256
H -1.124 2.503 1.262
C 1.915 0.211 -0.766
C 0.057 1.010 2.353
H 0.170 -1.818 -0.694
C -1.696 -1.835 -2.863
C -0.843 -1.474 -0.472
H -0.408 3.122 2.848
H -2.575 -2.420 -2.588
C 0.207 0.085 1.197
H -1.893 -1.297 -3.785
C 2.354 1.193 0.281
C -0.667 2.280 2.218
C -0.860 -0.539 0.691
H 2.670 -0.400 -1.238
C -1.381 -0.862 -1.756
O -1.244 1.168 2.907
H 0.852 0.966 3.091

Structure: CC(=O)C/C=C(\C1CC1)[C@H]1CO1

17
C5H9NO2
H 1.593 1.292 2.230
H -1.334 -0.311 1.138
C 1.059 0.579 1.601
H 1.454 -0.388 -1.421
O -1.400 0.774 -0.434
C 0.747 -0.267 -0.602
H -0.309 0.333 3.181
C -0.556 0.290 -1.160
C 0.120 -0.299 2.395
H -1.767 0.439 -2.913
N 1.353 0.627 0.367
O -0.881 -0.973 1.678
H -0.506 -0.826 -2.978
H 0.504 -1.257 -0.203
C -0.748 0.183 -2.643
H -0.050 0.860 -3.137
H 0.721 -1.057 2.901

Structure: CC(=O)C/N=C\CO

28
C14H12O2
C 1.272 -1.429 -0.619
H -1.609 -2.798 0.690
H -0.237 1.175 -3.733
O -0.875 -0.025 -2.175
H -1.878 3.054 -2.619
C -1.197 -2.046 0.029
C -0.862 1.148 -2.860
C -1.951 -0.959 -0.210
C 1.137 1.792 1.409
C 1.325 -0.453 0.527
H -2.884 -0.879 0.334
H -2.979 1.782 -0.452
H 1.834 -0.408 3.886
C -2.270 1.387 -1.157
C 1.591 -0.914 1.818
H 2.185 -2.021 -0.672
H 1.772 -1.970 1.978
C -1.730 0.134 -1.125
C 0.140 -2.440 -0.499
C 1.626 -0.035 2.893
C -1.693 2.050 -2.280
H 1.425 2.008 3.526
H 1.162 -0.898 -1.562
O 0.342 -3.615 -0.735
H 0.895 1.283 -0.661
H 0.961 2.846 1.243
C 1.101 0.908 0.334
C 1.397 1.323 2.691

Structure: O=C(/C=C\c1ccco1)Cc1ccccc1